**Conformers (calculated, isolated molecules, atoms numbered as in the SMILES, hydrogens last, from a machine-learned potential, ±0.1 kcal/mol)**

CC(=O)N/C=C\[C@H](C=O)c1ccc(C#N)cc1:

| conformer | shape | ΔE (kcal/mol) |
| --- | --- | --- |
| 1 | C1-C2-N4-C5 -174°; C2-N4-C5-C6 -175°; C5-C6-C7-C8 -69°; C6-C7-C8-O9 94°; C6-C7-C10-C11 -129°; hydrogen bond N4-H···O9 2.06 Å | 0.00 |
| 2 | C1-C2-N4-C5 -174°; C2-N4-C5-C6 -177°; C5-C6-C7-C8 -68°; C6-C7-C8-O9 95°; C6-C7-C10-C11 -131°; hydrogen bond N4-H···O9 2.07 Å | 0.02 |
| 3 | C1-C2-N4-C5 176°; C2-N4-C5-C6 176°; C5-C6-C7-C8 63°; C6-C7-C8-O9 -98°; C6-C7-C10-C11 -11°; hydrogen bond N4-H···O9 2.11 Å | 0.74 |
| 4 | C1-C2-N4-C5 -176°; C2-N4-C5-C6 -175°; C5-C6-C7-C8 -71°; C6-C7-C8-O9 96°; C6-C7-C10-C11 -31°; hydrogen bond N4-H···O9 2.11 Å | 0.90 |
| 5 | C1-C2-N4-C5 174°; C2-N4-C5-C6 -180°; C5-C6-C7-C8 176°; C6-C7-C8-O9 -3°; C6-C7-C10-C11 -137° | 2.23 |

CC(=O)N/C=C\[C@H](N)C=O:

| conformer | shape | ΔE (kcal/mol) |
| --- | --- | --- |
| 1 | C1-C2-N4-C5 -179°; C2-N4-C5-C6 -177°; C5-C6-C7-N8 -40°; C6-C7-N8-H18 -61°; C6-C7-C9-O10 131°; hydrogen bond N4-H···N8 2.09 Å | 0.00 |
| 2 | C1-C2-N4-C5 172°; C2-N4-C5-C6 176°; C5-C6-C7-N8 -171°; C6-C7-N8-H18 167°; C6-C7-C9-O10 -91°; hydrogen bond N4-H···O10 2.08 Å | 0.76 |
| 3 | C1-C2-N4-C5 180°; C2-N4-C5-C6 180°; C5-C6-C7-N8 35°; C6-C7-N8-H18 58°; C6-C7-C9-O10 -111°; hydrogen bond N4-H···N8 2.10 Å | 1.34 |
| 4 | C1-C2-N4-C5 -173°; C2-N4-C5-C6 -179°; C5-C6-C7-N8 65°; C6-C7-N8-H18 -151°; C6-C7-C9-O10 103°; hydrogen bond N4-H···O10 2.09 Å | 2.43 |
| 5 | C1-C2-N4-C5 4°; C2-N4-C5-C6 -178°; C5-C6-C7-N8 -38°; C6-C7-N8-H18 -179°; C6-C7-C9-O10 130°; hydrogen bond N4-H···N8 2.10 Å | 2.60 |

CC(=O)N/C=C/[C@H]([SiH3])C=O:

| conformer | shape | ΔE (kcal/mol) |
| --- | --- | --- |
| 1 | C1-C2-N4-C5 -177°; C2-N4-C5-C6 179°; C5-C6-C7-Si8 -94°; C6-C7-C9-O10 19° | 0.00 |
| 2 | C1-C2-N4-C5 180°; C2-N4-C5-C6 179°; C5-C6-C7-Si8 -93°; C6-C7-C9-O10 18° | 0.09 |
| 3 | C1-C2-N4-C5 -1°; C2-N4-C5-C6 -178°; C5-C6-C7-Si8 93°; C6-C7-C9-O10 23° | 1.71 |
| 4 | C1-C2-N4-C5 0°; C2-N4-C5-C6 179°; C5-C6-C7-Si8 -95°; C6-C7-C9-O10 19° | 1.98 |
| 5 | C1-C2-N4-C5 -178°; C2-N4-C5-C6 -178°; C5-C6-C7-Si8 90°; C6-C7-C9-O10 139° | 2.18 |

CC(=O)N/C=C\[C@H]([SiH3])C=O:

| conformer | shape | ΔE (kcal/mol) |
| --- | --- | --- |
| 1 | C1-C2-N4-C5 -175°; C2-N4-C5-C6 -174°; C5-C6-C7-Si8 77°; C6-C7-C9-O10 27°; hydrogen bond N4-H···O10 1.90 Å | 0.00 |
| 2 | C1-C2-N4-C5 -172°; C2-N4-C5-C6 -173°; C5-C6-C7-Si8 76°; C6-C7-C9-O10 26°; hydrogen bond N4-H···O10 1.91 Å | 0.06 |
| 3 | C1-C2-N4-C5 174°; C2-N4-C5-C6 177°; C5-C6-C7-Si8 -170°; C6-C7-C9-O10 -107°; hydrogen bond N4-H···O10 2.19 Å | 1.83 |
| 4 | C1-C2-N4-C5 179°; C2-N4-C5-C6 -179°; C5-C6-C7-Si8 -82°; C6-C7-C9-O10 20° | 2.35 |
| 5 | C1-C2-N4-C5 2°; C2-N4-C5-C6 -176°; C5-C6-C7-Si8 -83°; C6-C7-C9-O10 19° | 3.26 |

CC(=O)O[C@H](C=O)/C=C/C(=O)O:

| conformer | shape | ΔE (kcal/mol) |
| --- | --- | --- |
| 1 | C1-C2-O4-C5 174°; C2-O4-C5-C6 -74°; O4-C5-C6-O7 -1°; O4-C5-C8-C9 -1°; C8-C9-C10-O11 -1° | 0.00 |
| 2 | C1-C2-O4-C5 174°; C2-O4-C5-C6 -74°; O4-C5-C6-O7 -1°; O4-C5-C8-C9 0°; C8-C9-C10-O11 179° | 0.49 |
| 3 | C1-C2-O4-C5 175°; C2-O4-C5-C6 -72°; O4-C5-C6-O7 -6°; O4-C5-C8-C9 -142°; C8-C9-C10-O11 0° | 0.61 |
| 4 | C1-C2-O4-C5 173°; C2-O4-C5-C6 -72°; O4-C5-C6-O7 -7°; O4-C5-C8-C9 -144°; C8-C9-C10-O11 178° | 0.79 |
| 5 | C1-C2-O4-C5 175°; C2-O4-C5-C6 -71°; O4-C5-C6-O7 -7°; O4-C5-C8-C9 -140°; C8-C9-C10-O11 -180° | 0.80 |

CC(=O)O[C@H](C=O)/C=C\C(F)(F)F:

| conformer | shape | ΔE (kcal/mol) |
| --- | --- | --- |
| 1 | C1-C2-O4-C5 174°; C2-O4-C5-C6 -73°; O4-C5-C6-O7 -6°; O4-C5-C8-C9 -148°; C8-C9-C10-F11 -159° | 0.00 |
| 2 | C1-C2-O4-C5 174°; C2-O4-C5-C6 61°; O4-C5-C6-O7 -162°; O4-C5-C8-C9 -50°; C8-C9-C10-F11 -154° | 0.26 |
| 3 | C1-C2-O4-C5 -174°; C2-O4-C5-C6 -90°; O4-C5-C6-O7 -148°; O4-C5-C8-C9 -50°; C8-C9-C10-F11 -30° | 0.65 |
| 4 | C1-C2-O4-C5 -171°; C2-O4-C5-C6 59°; O4-C5-C6-O7 16°; O4-C5-C8-C9 -141°; C8-C9-C10-F11 73° | 1.60 |
| 5 | C1-C2-O4-C5 -178°; C2-O4-C5-C6 -60°; O4-C5-C6-O7 163°; O4-C5-C8-C9 30°; C8-C9-C10-F11 -79° | 2.20 |